Computed reaction thermochemistry (isolated molecules, 298.15 K, ±3 kJ/mol):

reaction	type	ΔH (kJ/mol)
C=CC(SC=CC=O)C1CO1 + hydrogen, [H][H] -> CCC(SC=CC=O)C1CO1	hydrogenation of the C=C bond	-131.4